Reaction energies, computed (gas phase, 298.15 K, from a machine-learned potential, ±3 kJ/mol):

{"reaction": "C#Cc1ccc(C(=O)OC)c(C(=O)O)c1 + C (methane) → C#Cc1ccc(C(=O)OC)c(C)c1 + O=CO (formic acid)", "delta_h_kj_per_mol": 19.7}
{"reaction": "C#Cc1ccc(C(=O)OC)c(C(=O)O)c1 + ClCl (chlorine) → C#Cc1cc(Cl)c(C(=O)OC)c(C(=O)O)c1 + Cl (hydrogen chloride)", "delta_h_kj_per_mol": -112.9}
{"reaction": "C#Cc1ccc(C(=O)OC)c(C(=O)O)c1 + O (water) → C#Cc1ccc(C(=O)O)c(C(=O)O)c1 + CO (methanol)", "delta_h_kj_per_mol": 24.6}
{"reaction": "C#Cc1ccc(C(=O)OC)c(C(=O)O)c1 + [H][H] (hydrogen) → C=Cc1ccc(C(=O)OC)c(C(=O)O)c1", "delta_h_kj_per_mol": -173.5}
{"reaction": "C#Cc1ccc(C(C)C)cc1SC + C (methane) → C#C (acetylene) + CSc1cc(C(C)C)ccc1C", "delta_h_kj_per_mol": 33.9}
{"reaction": "C#Cc1ccc(C(C)C)cc1SC + OO (hydrogen peroxide) → C#Cc1ccc(C(C)C)cc1S(C)=O + O (water)", "delta_h_kj_per_mol": -219.9}
{"reaction": "C#Cc1ccc(C(C)C)cc1SC + ClCl (chlorine) → C#Cc1ccc(C(C)CCl)cc1SC + Cl (hydrogen chloride)", "delta_h_kj_per_mol": -119.4}
{"reaction": "C#Cc1ccc(C(C)C)cc1SC + O[N+](=O)[O-] (nitric acid) → C#Cc1c(SC)cc(C(C)C)cc1[N+](=O)[O-] + O (water)", "delta_h_kj_per_mol": -106.1}
{"reaction": "C#Cc1ccc(C)cc1N(C)C + C (methane) → C#C (acetylene) + Cc1ccc(C)c(N(C)C)c1", "delta_h_kj_per_mol": 37.0}
{"reaction": "C#Cc1ccc(C)cc1N(C)C + O[N+](=O)[O-] (nitric acid) → C#Cc1cc([N+](=O)[O-])c(C)cc1N(C)C + O (water)", "delta_h_kj_per_mol": -122.7}
{"reaction": "C#Cc1ccc(C)cc1N(C)C + O[N+](=O)[O-] (nitric acid) → C#Cc1ccc(C)c([N+](=O)[O-])c1N(C)C + O (water)", "delta_h_kj_per_mol": -103.9}
{"reaction": "C#Cc1ccc(C)cc1N(C)C + [H][H] (hydrogen) → C=Cc1ccc(C)cc1N(C)C", "delta_h_kj_per_mol": -169.7}
{"reaction": "C#Cc1ccc(CN)cc1N(C)C + C (methane) → C#Cc1ccc(C)cc1N(C)C + CN (methylamine)", "delta_h_kj_per_mol": 17.6}
{"reaction": "C#Cc1ccc(CN)cc1N(C)C + O[N+](=O)[O-] (nitric acid) → C#Cc1cc([N+](=O)[O-])c(CN)cc1N(C)C + O (water)", "delta_h_kj_per_mol": -123.6}
{"reaction": "C#Cc1ccc(CN)cc1N(C)C + ClCl (chlorine) → C#Cc1c(Cl)cc(CN)cc1N(C)C + Cl (hydrogen chloride)", "delta_h_kj_per_mol": -119.1}
{"reaction": "C#Cc1ccc(CN)cc1N(C)C + ClCl (chlorine) → C#Cc1ccc(CN)c(Cl)c1N(C)C + Cl (hydrogen chloride)", "delta_h_kj_per_mol": -106.0}
{"reaction": "C#Cc1ccc(F)cc1O + O[N+](=O)[O-] (nitric acid) → C#Cc1c(O)cc(F)cc1[N+](=O)[O-] + O (water)", "delta_h_kj_per_mol": -102.0}
{"reaction": "C#Cc1ccc(F)cc1O + O[N+](=O)[O-] (nitric acid) → C#Cc1cc([N+](=O)[O-])c(F)cc1O + O (water)", "delta_h_kj_per_mol": -96.1}
{"reaction": "C#Cc1ccc(F)cc1O + C (methane) → C#C (acetylene) + Cc1ccc(F)cc1O", "delta_h_kj_per_mol": 43.1}
{"reaction": "C#Cc1ccc(F)cc1O + [H][H] (hydrogen) → C=Cc1ccc(F)cc1O", "delta_h_kj_per_mol": -157.0}
{"reaction": "C#Cc1ccc(NC(C)=O)cc1NC(C)=O + C (methane) → C#Cc1ccc(NC(C)=O)cc1NC=O + CC (ethane)", "delta_h_kj_per_mol": 37.3}
{"reaction": "C#Cc1ccc(NC(C)=O)cc1NC(C)=O + O[N+](=O)[O-] (nitric acid) → C#Cc1c(NC(C)=O)cc(NC(C)=O)cc1[N+](=O)[O-] + O (water)", "delta_h_kj_per_mol": -104.0}
{"reaction": "C#Cc1ccc(NC(C)=O)cc1NC(C)=O + O (water) → C#Cc1ccc(N)cc1NC(C)=O + CC(=O)O (acetic acid)", "delta_h_kj_per_mol": 5.0}
{"reaction": "C#Cc1ccc(NC(C)=O)cc1NC(C)=O + ClCl (chlorine) → C#Cc1ccc(NC(C)=O)cc1NC(=O)CCl + Cl (hydrogen chloride)", "delta_h_kj_per_mol": -110.3}
{"reaction": "C#Cc1ccc(OC(C)=O)cc1CO + ClCl (chlorine) → C#Cc1ccc(OC(=O)CCl)cc1CO + Cl (hydrogen chloride)", "delta_h_kj_per_mol": -93.5}
{"reaction": "C#Cc1ccc(OC(C)=O)cc1CO → C#Cc1ccc(OC(C)=O)cc1C=O + [H][H] (hydrogen)", "delta_h_kj_per_mol": 66.7}
{"reaction": "C#Cc1ccc(OC(C)=O)cc1CO + ClCl (chlorine) → C#Cc1ccc(OC(C)=O)c(Cl)c1CO + Cl (hydrogen chloride)", "delta_h_kj_per_mol": -112.6}
{"reaction": "C#Cc1ccc(OC(C)=O)cc1CO + [H][H] (hydrogen) → C=Cc1ccc(OC(C)=O)cc1CO", "delta_h_kj_per_mol": -165.6}
{"reaction": "C#Cc1ccc(OC)c(C=O)c1 + OO (hydrogen peroxide) → C#Cc1ccc(OC)c(C(=O)O)c1 + O (water)", "delta_h_kj_per_mol": -357.0}
{"reaction": "C#Cc1ccc(OC)c(C=O)c1 + C#N (hydrogen cyanide) → C#Cc1ccc(OC)c(C(O)C#N)c1", "delta_h_kj_per_mol": -48.6}
{"reaction": "C#Cc1ccc(OC)c(C=O)c1 + NO (hydroxylamine) → C#Cc1ccc(OC)c(C=NO)c1 + O (water)", "delta_h_kj_per_mol": -54.8}
{"reaction": "C#Cc1ccc(OC)c(C=O)c1 + C (methane) → C#Cc1ccc(OC)c(C)c1 + C=O (formaldehyde)", "delta_h_kj_per_mol": 43.0}